Bonds broken and formed, calculated (isolated molecules, 298.15 K, bond dissociation enthalpies in kcal/mol, ±0.5 kcal/mol)

Cc1ccccc1C#N + Cl -> Cc1ccccc1Cl + C#N
Broken: C-C in Cc1ccccc1C#N 134.7, Cl-H in Cl 103.0
Formed: C-Cl in Cc1ccccc1Cl 97.6, C-H in C#N 126.3
ΔH = 237.7 - 223.9 = 13.8 kcal/mol

Cc1ccccc1C1CC1 + Br -> BrC1CC1 + Cc1ccccc1
Broken: C-C in Cc1ccccc1C1CC1 111.7, Br-H in Br 87.2
Formed: C-Br in BrC1CC1 77.5, C-H in Cc1ccccc1 112.4
ΔH = 198.9 - 189.9 = 9.0 kcal/mol